# Reaction enthalpies from bond strengths, computed (isolated molecules, 298.15 K, bond dissociation enthalpies in kcal/mol, from a machine-learned potential, ±0.5 kcal/mol)

C=CC(=O)CCO + C → CC(=O)CCO + C=C: ΔH 4.9 kcal/mol
  broken: C-C in C=CC(=O)CCO 96.4, C-H in C 104.7
  formed: C-C in CC(=O)CCO 85.7, C-H in C=C 110.5